Effects of one substituent (calculated, gas phase, 298.15 K, ±0.02 eV):

Bond dissociation enthalpy

substituent     molecule             product                       bond dissociation enthalpy (eV)
dihydroxyboryl  COC(=O)CC(CN)B(O)O   COC(=O)[CH]C(CN)B(O)O + [H]   4.002
methylthio      COC(=O)CC(CN)SC      COC(=O)[CH]C(CN)SC + [H]      4.018
2-hydroxyethyl  COC(=O)CC(CN)CCO     COC(=O)[CH]C(CN)CCO + [H]     4.054
formyl          COC(=O)CC(C=O)CN     COC(=O)[CH]C(C=O)CN + [H]     4.080
bromo           COC(=O)CC(Br)CN      COC(=O)[CH]C(Br)CN + [H]      4.084
H               COC(=O)CCCN          COC(=O)[CH]CCN + [H]          4.102
isopropenyl     C=C(C)C(CN)CC(=O)OC  C=C(C)C([CH]C(=O)OC)CN + [H]  4.115
hydroxy         COC(=O)CC(O)CN       COC(=O)[CH]C(O)CN + [H]       4.157

Deprotonation enthalpy

substituent    molecule                      product                          deprotonation enthalpy (eV)
cyano          N#CC(NC(=O)c1ccccc1)c1ccccc1  N#CC([N-]C(=O)c1ccccc1)c1ccccc1  14.562
chloro         O=C(NC(Cl)c1ccccc1)c1ccccc1   O=C([N-]C(Cl)c1ccccc1)c1ccccc1   14.631
hydroxymethyl  O=C(NC(CO)c1ccccc1)c1ccccc1   O=C([N-]C(CO)c1ccccc1)c1ccccc1   14.724
mercapto       O=C(NC(S)c1ccccc1)c1ccccc1    O=C([N-]C(S)c1ccccc1)c1ccccc1    14.744
formyl         O=CC(NC(=O)c1ccccc1)c1ccccc1  O=CC([N-]C(=O)c1ccccc1)c1ccccc1  14.824
methylthio     CSC(NC(=O)c1ccccc1)c1ccccc1   CSC([N-]C(=O)c1ccccc1)c1ccccc1   14.825
fluoro         O=C(NC(F)c1ccccc1)c1ccccc1    O=C([N-]C(F)c1ccccc1)c1ccccc1    14.832
hydroxy        O=C(NC(O)c1ccccc1)c1ccccc1    O=C([N-]C(O)c1ccccc1)c1ccccc1    14.842
ethynyl        C#CC(NC(=O)c1ccccc1)c1ccccc1  C#CC([N-]C(=O)c1ccccc1)c1ccccc1  14.923
aminomethyl    NCC(NC(=O)c1ccccc1)c1ccccc1   NCC([N-]C(=O)c1ccccc1)c1ccccc1   14.939
amino          NC(NC(=O)c1ccccc1)c1ccccc1    NC([N-]C(=O)c1ccccc1)c1ccccc1    14.943
methoxy        COC(NC(=O)c1ccccc1)c1ccccc1   COC([N-]C(=O)c1ccccc1)c1ccccc1   14.973
vinyl          C=CC(NC(=O)c1ccccc1)c1ccccc1  C=CC([N-]C(=O)c1ccccc1)c1ccccc1  15.010
methyl         CC(NC(=O)c1ccccc1)c1ccccc1    CC([N-]C(=O)c1ccccc1)c1ccccc1    15.059
ethyl          CCC(NC(=O)c1ccccc1)c1ccccc1   CCC([N-]C(=O)c1ccccc1)c1ccccc1   15.074
H              O=C(NCc1ccccc1)c1ccccc1       O=C([N-]Cc1ccccc1)c1ccccc1       15.132